Electron affinities of radicals, calculated (isolated molecules, 298.15 K, machine-learned potential, ±0.5 kcal/mol):

radical	anion	electron affinity (kcal/mol)
N#C[C]1CNCCO1	N#C[C-]1CNCCO1	31.4
N#CC1C[N]CCO1	N#CC1C[N-]CCO1	36.5
C=CCC([O])(C#N)CC	C=CCC([O-])(C#N)CC	69.1